Bond dissociation enthalpies of O=CCC([SiH3])CC1CC1 (calculated, gas phase, 298.15 K, from a machine-learned potential, ±2 kJ/mol):

bond: radicals formed; bond dissociation enthalpy (kJ/mol)
- C-H: O=CCC([SiH3])CC1[CH]C1 + [H] (hydrogen atom); 453.7
- C-H: O=CCC([SiH3])C[C]1CC1 + [H] (hydrogen atom); 441.4
- C-C: [CH2]C([SiH3])CC=O + [CH]1CC1; 401.8
- C-H: O=CCC([SiH3])[CH]C1CC1 + [H] (hydrogen atom); 395.3
- C-H: O=CC[C]([SiH3])CC1CC1 + [H] (hydrogen atom); 394.6
- Si-H: O=CCC([SiH2])CC1CC1 + [H] (hydrogen atom); 385.8
- C-H: O=[C]CC([SiH3])CC1CC1 + [H] (hydrogen atom); 371.1
- C-H: O=C[CH]C([SiH3])CC1CC1 + [H] (hydrogen atom); 363.1
- C-Si: O=CC[CH]CC1CC1 + [SiH3]; 343.7
- C-C: [CH]=O (formyl radical) + [CH2]C([SiH3])CC1CC1; 340.4
- C-C: O=CC[CH][SiH3] + [CH2]C1CC1; 338.0
- C-C: [CH2]C=O + [SiH3][CH]CC1CC1; 323.0